Calculated conformers (gas phase, atoms numbered as in the SMILES, hydrogens last, ±0.1 kcal/mol)

O=C(OC[SiH3])OC[N+](=O)[O-]

conformer: shape, relative energy (kcal/mol)
1: O1-C2-O3-C4 2°; C2-O3-C4-Si5 -177°; O1-C2-O6-C7 -6°; C2-O6-C7-N8 -78°; O6-C7-N8-O9 -175°, 0.00
2: O1-C2-O3-C4 0°; C2-O3-C4-Si5 -177°; O1-C2-O6-C7 6°; C2-O6-C7-N8 79°; O6-C7-N8-O9 174°, 0.01
3: O1-C2-O3-C4 3°; C2-O3-C4-Si5 87°; O1-C2-O6-C7 -7°; C2-O6-C7-N8 -78°; O6-C7-N8-O9 -175°, 0.21
4: O1-C2-O3-C4 3°; C2-O3-C4-Si5 85°; O1-C2-O6-C7 -9°; C2-O6-C7-N8 -77°; O6-C7-N8-O9 6°, 0.21
5: O1-C2-O3-C4 0°; C2-O3-C4-Si5 -87°; O1-C2-O6-C7 -6°; C2-O6-C7-N8 -78°; O6-C7-N8-O9 4°, 0.40

O=C(OC[SiH3])OCc1ccc(Cl)cc1

1: O1-C2-O3-C4 -1°; C2-O3-C4-Si5 178°; O1-C2-O6-C7 -3°; C2-O6-C7-C8 -84°; O6-C7-C8-C9 -80°, 0.00
2: O1-C2-O3-C4 -2°; C2-O3-C4-Si5 -85°; O1-C2-O6-C7 6°; C2-O6-C7-C8 81°; O6-C7-C8-C9 78°, 0.31
3: O1-C2-O3-C4 -1°; C2-O3-C4-Si5 -87°; O1-C2-O6-C7 -4°; C2-O6-C7-C8 -81°; O6-C7-C8-C9 -78°, 0.44
4: O1-C2-O3-C4 0°; C2-O3-C4-Si5 -180°; O1-C2-O6-C7 0°; C2-O6-C7-C8 -180°; O6-C7-C8-C9 89°, 1.00
5: O1-C2-O3-C4 1°; C2-O3-C4-Si5 180°; O1-C2-O6-C7 1°; C2-O6-C7-C8 180°; O6-C7-C8-C9 -65°, 1.02

O=C(OC[SiH3])OCc1ccc(F)cc1

1: O1-C2-O3-C4 -1°; C2-O3-C4-Si5 177°; O1-C2-O6-C7 -4°; C2-O6-C7-C8 -83°; O6-C7-C8-C9 -81°, 0.00
2: O1-C2-O3-C4 2°; C2-O3-C4-Si5 85°; O1-C2-O6-C7 -6°; C2-O6-C7-C8 -82°; O6-C7-C8-C9 -83°, 0.32
3: O1-C2-O3-C4 -1°; C2-O3-C4-Si5 -88°; O1-C2-O6-C7 -4°; C2-O6-C7-C8 -82°; O6-C7-C8-C9 -79°, 0.46
4: O1-C2-O3-C4 0°; C2-O3-C4-Si5 -179°; O1-C2-O6-C7 0°; C2-O6-C7-C8 180°; O6-C7-C8-C9 89°, 1.00
5: O1-C2-O3-C4 -1°; C2-O3-C4-Si5 179°; O1-C2-O6-C7 -1°; C2-O6-C7-C8 180°; O6-C7-C8-C9 47°, 1.11

O=C(OCc1ccc(F)cc1)OCc1ccco1

1: O1-C2-O3-C4 -4°; C2-O3-C4-C5 -85°; O3-C4-C5-C6 -85°; O1-C2-O12-C13 -5°; C2-O12-C13-C14 -80°, 0.00
2: O1-C2-O3-C4 -4°; C2-O3-C4-C5 -79°; O3-C4-C5-C6 -72°; O1-C2-O12-C13 -3°; C2-O12-C13-C14 -81°, 0.00
3: O1-C2-O3-C4 5°; C2-O3-C4-C5 84°; O3-C4-C5-C6 86°; O1-C2-O12-C13 -7°; C2-O12-C13-C14 -81°, 1.36
4: O1-C2-O3-C4 3°; C2-O3-C4-C5 85°; O3-C4-C5-C6 85°; O1-C2-O12-C13 0°; C2-O12-C13-C14 -174°, 1.73
5: O1-C2-O3-C4 164°; C2-O3-C4-C5 -65°; O3-C4-C5-C6 127°; O1-C2-O12-C13 -12°; C2-O12-C13-C14 -81°, 1.90

O=C(OCc1ccccc1)OCc1ccccc1

1: O1-C2-O3-C4 8°; C2-O3-C4-C5 84°; O3-C4-C5-C6 -97°; O1-C2-O11-C12 -5°; C2-O11-C12-C13 -79°, 0.00
2: O1-C2-O3-C4 6°; C2-O3-C4-C5 86°; O3-C4-C5-C6 -91°; O1-C2-O11-C12 -6°; C2-O11-C12-C13 -77°, 0.02
3: O1-C2-O3-C4 -4°; C2-O3-C4-C5 -82°; O3-C4-C5-C6 102°; O1-C2-O11-C12 -5°; C2-O11-C12-C13 -80°, 0.08
4: O1-C2-O3-C4 4°; C2-O3-C4-C5 83°; O3-C4-C5-C6 -100°; O1-C2-O11-C12 -1°; C2-O11-C12-C13 -178°, 0.83
5: O1-C2-O3-C4 0°; C2-O3-C4-C5 174°; O3-C4-C5-C6 -79°; O1-C2-O11-C12 -4°; C2-O11-C12-C13 -84°, 0.84

O=C(OCc1cccs1)OC[N+](=O)[O-]

1: O1-C2-O3-C4 -3°; C2-O3-C4-C5 -81°; O3-C4-C5-C6 97°; O1-C2-O10-C11 -6°; C2-O10-C11-N12 -78°, 0.00
2: O1-C2-O3-C4 -6°; C2-O3-C4-C5 -81°; O3-C4-C5-C6 91°; O1-C2-O10-C11 6°; C2-O10-C11-N12 78°, 0.15
3: O1-C2-O3-C4 -1°; C2-O3-C4-C5 -85°; O3-C4-C5-C6 -100°; O1-C2-O10-C11 -5°; C2-O10-C11-N12 -79°, 0.16
4: O1-C2-O3-C4 -1°; C2-O3-C4-C5 179°; O3-C4-C5-C6 102°; O1-C2-O10-C11 6°; C2-O10-C11-N12 79°, 1.02
5: O1-C2-O3-C4 2°; C2-O3-C4-C5 179°; O3-C4-C5-C6 104°; O1-C2-O10-C11 -6°; C2-O10-C11-N12 -79°, 1.09